## Electron affinities of radicals, computed (isolated molecules, 298.15 K, from a machine-learned potential, ±2 kJ/mol)

{"radical": "[CH2]C(=O)NCCCF", "anion": "[CH2-]C(=O)NCCCF", "electron_affinity_kj_per_mol": 159}
{"radical": "CC(=O)[N]CCCF", "anion": "CC(=O)[N-]CCCF", "electron_affinity_kj_per_mol": 275}
{"radical": "[CH2]C(=O)OCCCC=O", "anion": "[CH2-]C(=O)OCCCC=O", "electron_affinity_kj_per_mol": 197}
{"radical": "CC(=O)OCC[CH]C=O", "anion": "CC(=O)OCC[CH-]C=O", "electron_affinity_kj_per_mol": 197}
{"radical": "[CH2]C(=O)OCCCCF", "anion": "[CH2-]C(=O)OCCCCF", "electron_affinity_kj_per_mol": 183}